Conformers of O=CNS(=O)(=O)[C@H]1S[C@@H](/C=C/Nc2nnon2)Cc2ncncc21 (calculated, isolated molecules, atoms numbered as in the SMILES, hydrogens last, ±0.1 kcal/mol)

conformer: shape, ΔE (kcal/mol)
1: O1-C2-N3-S4 -166°; C2-N3-S4-O5 -29°; N3-S4-C7-S8 -66°; S8-C9-C10-C11 -108°; C10-C11-N12-C13 -2°, 0.00
2: O1-C2-N3-S4 -180°; C2-N3-S4-O5 -146°; N3-S4-C7-S8 50°; S8-C9-C10-C11 -110°; C10-C11-N12-C13 -1°, 0.19
3: O1-C2-N3-S4 -162°; C2-N3-S4-O5 -31°; N3-S4-C7-S8 -62°; S8-C9-C10-C11 -108°; C10-C11-N12-C13 178°, 0.55
4: O1-C2-N3-S4 -179°; C2-N3-S4-O5 -147°; N3-S4-C7-S8 52°; S8-C9-C10-C11 -108°; C10-C11-N12-C13 -178°, 0.65
5: O1-C2-N3-S4 -179°; C2-N3-S4-O5 155°; N3-S4-C7-S8 53°; S8-C9-C10-C11 -109°; C10-C11-N12-C13 175°, 0.95